# Heats of reaction, computed (gas phase, 298.15 K, ±0.6 kcal/mol)

reaction	type	reaction enthalpy (kcal/mol)	ΔG (kcal/mol)
O=S1CCC2CCNC21 + water, O = C1CC2CCSC2N1 + hydrogen peroxide, OO	reverse of the oxidation of the sulfur atom with hydrogen peroxide	49.9	48.8
ClC12NCCC1CCS2 + hydrogen chloride, Cl = C1CC2CCSC2N1 + chlorine, ClCl	reverse of the chlorination of a saturated carbon	30.8	30.7